**Bonds broken and formed, calculated (isolated molecules, 298.15 K, bond dissociation enthalpies in kcal/mol, from a machine-learned potential, ±0.5 kcal/mol)**

BrCCCC1CO1 + hydrogen peroxide, OO -> hydroxyoxirane, OC1CO1 + OCCCBr: ΔH -53.8 kcal/mol
  broken: C-C in BrCCCC1CO1 96.6, O-O in hydrogen peroxide, OO 50.1
  formed: C-O in hydroxyoxirane, OC1CO1 105.5, C-O in OCCCBr 95.0

CC(C)c1ccccc1C(=O)O + hydrogen, [H][H] -> methane, C + CCc1ccccc1C(=O)O: ΔH -12.7 kcal/mol
  broken: C-C in CC(C)c1ccccc1C(=O)O 75.8, H-H in hydrogen, [H][H] 104.1
  formed: C-H in methane, C 104.7, C-H in CCc1ccccc1C(=O)O 87.9

CSC(N)C(=O)OCF + hydrogen, [H][H] -> CSCC(=O)OCF + ammonia, N: ΔH -15.1 kcal/mol
  broken: C-N in CSC(N)C(=O)OCF 73.1, H-H in hydrogen, [H][H] 104.1
  formed: C-H in CSCC(=O)OCF 85.1, N-H in ammonia, N 107.2